Electron affinities of radicals, computed (isolated molecules, 298.15 K, from a machine-learned potential, ±2 kJ/mol)

radical,anion,electron affinity (kJ/mol)
[CH2]C(=O)NC(CO)CCCO,[CH2-]C(=O)NC(CO)CCCO,214.3
CC(=O)NC(C[O])CCCO,CC(=O)NC(C[O-])CCCO,277.8
[CH2]C(=O)NCC(C)CO,[CH2-]C(=O)NCC(C)CO,188.3
CC(=O)[N]CC(C)CO,CC(=O)[N-]CC(C)CO,297.0
[CH2]C(=O)NCC(CO)[N+](=O)[O-],[CH2-]C(=O)NCC(CO)[N+](=O)[O-],222.2
CC(=O)[N]CC(CO)[N+](=O)[O-],CC(=O)[N-]CC(CO)[N+](=O)[O-],349.8
CC(=O)NCC(C[O])[N+](=O)[O-],CC(=O)NCC(C[O-])[N+](=O)[O-],321.1
[CH2]C(=O)NCC(N)CO,[CH2-]C(=O)NCC(N)CO,199.1
CC(=O)[N]CC(N)CO,CC(=O)[N-]CC(N)CO,304.6
CC(=O)NCC([NH])CO,CC(=O)NCC([NH-])CO,174.6
CC(=O)NCC(N)C[O],CC(=O)NCC(N)C[O-],232.2
[CH2]C(=O)OCC(C)CO,[CH2-]C(=O)OCC(C)CO,213.0
CC(=O)OCC(C)C[O],CC(=O)OCC(C)C[O-],202.8
[CH2]C(=O)OCC(CO)C(C)C,[CH2-]C(=O)OCC(CO)C(C)C,214.9
CC(=O)OCC(C[O])C(C)C,CC(=O)OCC(C[O-])C(C)C,207.7
[CH2]C(=O)OCC(CO)c1ccco1,[CH2-]C(=O)OCC(CO)c1ccco1,230.6
CC(=O)OCC(C[O])c1ccco1,CC(=O)OCC(C[O-])c1ccco1,225.5
[CH2]C(=O)OCCCO,[CH2-]C(=O)OCCCO,209.9
CC(=O)OCCC[O],CC(=O)OCCC[O-],199.3
CC(Br)C[O],CC(Br)C[O-],230.2
C[C](C#N)CO,C[C-](C#N)CO,161.6
CC(C#N)C[O],CC(C#N)C[O-],245.2
CC(C)(C)C(C[O])CC(F)(F)F,CC(C)(C)C(C[O-])CC(F)(F)F,214.9
CC(C)(C)C(C[O])CCCl,CC(C)(C)C(C[O-])CCCl,220.2